**Conformers, calculated (isolated molecules, atoms numbered as in the SMILES, hydrogens last, from a machine-learned potential, ±0.1 kcal/mol)**

**C=C(CCO)CO/C=C\B(O)O**

conformer: shape, ΔE (kcal/mol)
1: C1-C2-C3-C4 95°; C2-C3-C4-O5 -64°; C3-C4-O5-H19 52°; C1-C2-C6-O7 -1°; C2-C6-O7-C8 82°, 0.00
2: C1-C2-C3-C4 128°; C2-C3-C4-O5 -50°; C3-C4-O5-H19 -53°; C1-C2-C6-O7 7°; C2-C6-O7-C8 78°, 1.21
3: C1-C2-C3-C4 129°; C2-C3-C4-O5 -50°; C3-C4-O5-H19 -53°; C1-C2-C6-O7 8°; C2-C6-O7-C8 78°, 3.61

**C=C(CCO)CO/C=C/C1CC1**

1: C1-C2-C3-C4 110°; C2-C3-C4-O5 -62°; C3-C4-O5-H19 44°; C1-C2-C6-O7 133°; C2-C6-O7-C8 177°, 0.00
2: C1-C2-C3-C4 116°; C2-C3-C4-O5 61°; C3-C4-O5-H19 36°; C1-C2-C6-O7 137°; C2-C6-O7-C8 -178°, 0.68
3: C1-C2-C3-C4 116°; C2-C3-C4-O5 62°; C3-C4-O5-H19 37°; C1-C2-C6-O7 138°; C2-C6-O7-C8 -179°, 0.70
4: C1-C2-C3-C4 121°; C2-C3-C4-O5 -178°; C3-C4-O5-H19 -63°; C1-C2-C6-O7 134°; C2-C6-O7-C8 178°, 1.34
5: C1-C2-C3-C4 111°; C2-C3-C4-O5 177°; C3-C4-O5-H19 60°; C1-C2-C6-O7 130°; C2-C6-O7-C8 180°, 1.63

**C=C(CCO)CO/C=C\CC**

1: C1-C2-C3-C4 -22°; C2-C3-C4-O5 -64°; C3-C4-O5-H18 47°; C1-C2-C6-O7 121°; C2-C6-O7-C8 -68°, 0.00
2: C1-C2-C3-C4 94°; C2-C3-C4-O5 -64°; C3-C4-O5-H18 51°; C1-C2-C6-O7 -6°; C2-C6-O7-C8 178°, 0.65
3: C1-C2-C3-C4 117°; C2-C3-C4-O5 63°; C3-C4-O5-H18 43°; C1-C2-C6-O7 135°; C2-C6-O7-C8 170°, 0.86
4: C1-C2-C3-C4 96°; C2-C3-C4-O5 -176°; C3-C4-O5-H18 -174°; C1-C2-C6-O7 -123°; C2-C6-O7-C8 72°, 1.16
5: C1-C2-C3-C4 -18°; C2-C3-C4-O5 -64°; C3-C4-O5-H18 54°; C1-C2-C6-O7 -3°; C2-C6-O7-C8 -178°, 1.53

**C=C(CCO)CO/C=C/CC(=O)O**

1: C1-C2-C3-C4 7°; C2-C3-C4-O5 60°; C3-C4-O5-H20 46°; C1-C2-C6-O7 -148°; C2-C6-O7-C8 65°; hydrogen bond O5-H···O12 2.02 Å, 0.00
2: C1-C2-C3-C4 107°; C2-C3-C4-O5 74°; C3-C4-O5-H20 -65°; C1-C2-C6-O7 -105°; C2-C6-O7-C8 177°, 1.10
3: C1-C2-C3-C4 124°; C2-C3-C4-O5 85°; C3-C4-O5-H20 -32°; C1-C2-C6-O7 144°; C2-C6-O7-C8 -70°, 2.20
4: C1-C2-C3-C4 117°; C2-C3-C4-O5 -178°; C3-C4-O5-H20 -65°; C1-C2-C6-O7 131°; C2-C6-O7-C8 178°, 2.70
5: C1-C2-C3-C4 1°; C2-C3-C4-O5 179°; C3-C4-O5-H20 179°; C1-C2-C6-O7 -122°; C2-C6-O7-C8 -177°, 3.06

**C=C(CCO)CO/C=C/CC(C)=O**

1: C1-C2-C3-C4 110°; C2-C3-C4-O5 68°; C3-C4-O5-H20 73°; C1-C2-C6-O7 126°; C2-C6-O7-C8 110°; hydrogen bond O5-H···O13 1.96 Å, 0.00
2: C1-C2-C3-C4 94°; C2-C3-C4-O5 -64°; C3-C4-O5-H20 157°; C1-C2-C6-O7 -136°; C2-C6-O7-C8 69°; hydrogen bond O5-H···O13 2.12 Å, 0.14
3: C1-C2-C3-C4 14°; C2-C3-C4-O5 66°; C3-C4-O5-H20 -52°; C1-C2-C6-O7 124°; C2-C6-O7-C8 177°, 2.12
4: C1-C2-C3-C4 -130°; C2-C3-C4-O5 58°; C3-C4-O5-H20 -69°; C1-C2-C6-O7 102°; C2-C6-O7-C8 161°, 2.67
5: C1-C2-C3-C4 -6°; C2-C3-C4-O5 70°; C3-C4-O5-H20 176°; C1-C2-C6-O7 121°; C2-C6-O7-C8 177°, 3.03

**C=C(CCO)CO/C=C\CC(C)=O**

1: C1-C2-C3-C4 -126°; C2-C3-C4-O5 56°; C3-C4-O5-H20 -67°; C1-C2-C6-O7 103°; C2-C6-O7-C8 176°, 0.00
2: C1-C2-C3-C4 -112°; C2-C3-C4-O5 -72°; C3-C4-O5-H20 115°; C1-C2-C6-O7 -8°; C2-C6-O7-C8 92°; hydrogen bond O5-H···O13 1.88 Å, 1.14
3: C1-C2-C3-C4 106°; C2-C3-C4-O5 -62°; C3-C4-O5-H20 46°; C1-C2-C6-O7 129°; C2-C6-O7-C8 174°, 2.05
4: C1-C2-C3-C4 -12°; C2-C3-C4-O5 71°; C3-C4-O5-H20 175°; C1-C2-C6-O7 119°; C2-C6-O7-C8 -74°, 2.28
5: C1-C2-C3-C4 -104°; C2-C3-C4-O5 -75°; C3-C4-O5-H20 61°; C1-C2-C6-O7 108°; C2-C6-O7-C8 173°, 2.54